# Proton affinities (calculated, isolated molecules, 298.15 K, ±0.5 kcal/mol)

## C=CC1COC(C(C)(C)C)C1

ion formed                atom  proton affinity (kcal/mol)
C=CC1C[OH+]C(C(C)(C)C)C1  O     204.0

## CN(C)c1cc2ccc(CO)cc2o1

ion formed                  atom  proton affinity (kcal/mol)
C[NH+](C)c1cc2ccc(CO)cc2o1  N     217.7

## COC(CO)OC

ion formed      atom  proton affinity (kcal/mol)
COC(CO)[OH+]C   O     200.6
COC(C[OH2+])OC  O     195.1

## CC(C)(C)c1c[nH]c2cc(N)ccc12

ion formed                        atom  proton affinity (kcal/mol)
CC(C)(C)c1c[nH]c2cc([NH3+])ccc12  N     218.1

## C#Cc1cccnc1CC

ion formed         atom  proton affinity (kcal/mol)
C#Cc1ccc[nH+]c1CC  N     226.5

## C=CCCO[SiH2]Br

ion formed          atom  proton affinity (kcal/mol)
C=CCC[OH+][SiH2]Br  O     193.1

## CSCC=NCO

ion formed     atom  proton affinity (kcal/mol)
CSCC=[NH+]CO   N     220.8
CSCC=NC[OH2+]  O     187.3